**Proton affinities of CNC1CCCC1C#N, computed (gas phase, 298.15 K, machine-learned potential, ±2 kJ/mol)**

ion formed: atom | proton affinity (kJ/mol)
C[NH2+]C1CCCC1C#N: N | 928.0
CNC1CCCC1C#[NH+]: N | 833.0